Bond dissociation enthalpy by substituent (calculated, isolated molecules, 298.15 K, machine-learned potential, ±1.9 kJ/mol)

| substituent | molecule | product | bond dissociation enthalpy (kJ/mol) |
| --- | --- | --- | --- |
| carbamoyl | NC(=O)C(Cl)CCO | NC(=O)C(Cl)C[CH]O + [H] | 391 |
| 2-hydroxyethyl | OCCC(Cl)CCO | O[CH]CC(Cl)CCO + [H] | 399 |
| dimethylphosphino | CP(C)C(Cl)CCO | CP(C)C(Cl)C[CH]O + [H] | 395 |
| 2-oxopropyl | CC(=O)CC(Cl)CCO | CC(=O)CC(Cl)C[CH]O + [H] | 385 |
| methyl | CC(Cl)CCO | CC(Cl)C[CH]O + [H] | 399 |

| substituent | molecule | product | bond dissociation enthalpy (kJ/mol) |
| --- | --- | --- | --- |
| mercapto | O=C(O)CC#CCS | O=C(O)CC#C[CH]S + [H] | 351 |
| cyclopropyl | O=C(O)CC#CCC1CC1 | O=C(O)CC#C[CH]C1CC1 + [H] | 361 |
| hydroxy | O=C(O)CC#CCO | O=C(O)CC#C[CH]O + [H] | 350 |
| ethyl | CCCC#CCC(=O)O | CC[CH]C#CCC(=O)O + [H] | 373 |
| phenyl | O=C(O)CC#CCc1ccccc1 | O=C(O)CC#C[CH]c1ccccc1 + [H] | 331 |

| substituent | molecule | product | bond dissociation enthalpy (kJ/mol) |
| --- | --- | --- | --- |
| methoxymethyl | COCc1ccc(COC)o1 | COCc1[c]cc(COC)o1 + [H] | 501 |
| H | COCc1ccco1 | COCc1[c]cco1 + [H] | 501 |
| methoxycarbonyl | COCc1ccc(C(=O)OC)o1 | COCc1[c]cc(C(=O)OC)o1 + [H] | 503 |
| 2-thienyl | COCc1ccc(-c2cccs2)o1 | COCc1[c]cc(-c2cccs2)o1 + [H] | 502 |
| 2-furyl | COCc1ccc(-c2ccco2)o1 | COCc1[c]cc(-c2ccco2)o1 + [H] | 502 |